Reaction thermochemistry, calculated (isolated molecules, 298.15 K, ±0.6 kcal/mol)

| reaction | type | reaction enthalpy (kcal/mol) |
| --- | --- | --- |
| CC(=O)c1ncco1 + chlorine, ClCl -> CC(=O)c1ncc(Cl)o1 + hydrogen chloride, Cl | chlorination of the aromatic ring | -25.0 |
| CC(C)c1coc(N)n1 + chlorine, ClCl -> CC(CCl)c1coc(N)n1 + hydrogen chloride, Cl | chlorination of a saturated carbon | -28.9 |
| CC(C)c1coc(O)n1 + chlorine, ClCl -> CC(C)c1nc(O)oc1Cl + hydrogen chloride, Cl | chlorination of the aromatic ring | -25.6 |